## Enthalpies of isomers of C15H11NO2 (computed, isolated molecules, 298.15 K, machine-learned potential, ±0.8 kcal/mol)

{"isomer": "COc1cccc(C#Cc2ncccc2C=O)c1", "relative_enthalpy_kcal_per_mol": 52.9}
{"isomer": "N#Cc1ccc(CC(=O)Oc2ccccc2)cc1", "relative_enthalpy_kcal_per_mol": 0.0}